Calculated conformers (gas phase, atoms numbered as in the SMILES, hydrogens last, machine-learned potential, ±0.004 eV)

C#C[C@@H](C)[C@H]1CN[C@H](NC(C)=O)C1

conformer: shape | ΔE (eV)
1: C2-C3-C5-C6 57°; N7-C8-N9-C10 166°; C8-N9-C10-C11 -174° | 0.000
2: C2-C3-C5-C6 -60°; N7-C8-N9-C10 167°; C8-N9-C10-C11 -174° | 0.010
3: C2-C3-C5-C6 173°; N7-C8-N9-C10 166°; C8-N9-C10-C11 -176° | 0.087
4: C2-C3-C5-C6 58°; N7-C8-N9-C10 -64°; C8-N9-C10-C11 176° | 0.103
5: C2-C3-C5-C6 59°; N7-C8-N9-C10 167°; C8-N9-C10-C11 -178° | 0.105

CO[C@@H]1CCCC[C@@](C#N)(CN)CC1

1: C1-O2-C3-C4 -160°; C7-C8-C11-N12 -58°; C8-C11-N12-H29 60° | 0.000
2: C1-O2-C3-C4 -153°; C7-C8-C11-N12 -173°; C8-C11-N12-H29 -171° | 0.020
3: C1-O2-C3-C4 -66°; C7-C8-C11-N12 -170°; C8-C11-N12-H29 -61° | 0.023
4: C1-O2-C3-C4 -160°; C7-C8-C11-N12 -59°; C8-C11-N12-H29 62° | 0.031
5: C1-O2-C3-C4 -65°; C7-C8-C11-N12 -57°; C8-C11-N12-H29 171° | 0.042

CO[C@@H]1CCCC[C@](C#N)(CN)CC1

1: C1-O2-C3-C4 -167°; C7-C8-C11-N12 58°; C8-C11-N12-H29 -61° | 0.000
2: C1-O2-C3-C4 -169°; C7-C8-C11-N12 60°; C8-C11-N12-H29 -169° | 0.021
3: C1-O2-C3-C4 -80°; C7-C8-C11-N12 174°; C8-C11-N12-H29 -72° | 0.028
4: C1-O2-C3-C4 -64°; C7-C8-C11-N12 172°; C8-C11-N12-H29 170° | 0.032
5: C1-O2-C3-C4 -151°; C7-C8-C11-N12 172°; C8-C11-N12-H29 63° | 0.042

C1NC[C@@H]2CCOCC[C@@H]2N1

1: C5 on C4 axial; C9 on C10 equatorial | 0.000
2: C5 on C4 axial; C9 on C10 equatorial | 0.051
3: C5 on C4 equatorial; C9 on C10 axial | 0.084
4: differs in other angles | 0.198
5: differs in other angles | 0.236